## Geometry, calculated (gas phase, Å, at the energy minimum)

### CC(=O)OCC(=O)Nc1cccc(C(=O)O)c1, C11H11NO5

Rotational constants (GHz): 0.834, 0.204, 0.164

28
CC(=O)OCC(=O)Nc1cccc(C(=O)O)c1
C 2.04 -4.21 -0.46
C 2.55 -3.32 0.63
O 3.46 -3.54 1.37
O 1.81 -2.18 0.70
C 2.21 -1.27 1.72
C 1.38 -0.00 1.67
O 1.56 0.86 2.50
N 0.49 0.06 0.64
C -0.40 1.10 0.32
C -0.51 2.28 1.07
C -1.42 3.25 0.68
C -2.22 3.08 -0.45
C -2.10 1.91 -1.18
C -2.92 1.65 -2.39
O -2.86 0.65 -3.06
O -3.75 2.67 -2.69
C -1.20 0.92 -0.80
H 1.99 -3.67 -1.40
H 1.04 -4.55 -0.22
H 2.71 -5.06 -0.56
H 3.26 -1.00 1.60
H 2.08 -1.72 2.70
H 0.47 -0.75 0.04
H 0.11 2.41 1.94
H -1.49 4.16 1.26
H -2.92 3.85 -0.75
H -4.23 2.40 -3.48
H -1.14 0.02 -1.40

### CC(=O)OCC(=O)Nc1cccc(C(C)(C)C)c1, C14H19NO3

Rotational constants (GHz): 0.876, 0.196, 0.175

37
CC(=O)OCC(=O)Nc1cccc(C(C)(C)C)c1
C -4.24 3.48 -1.83
C -3.88 2.66 -0.63
O -3.38 3.09 0.38
O -4.17 1.36 -0.82
C -3.93 0.47 0.29
C -2.50 -0.08 0.28
O -2.30 -1.26 0.06
N -1.55 0.85 0.55
C -0.15 0.70 0.55
C 0.60 1.86 0.78
C 1.98 1.77 0.78
C 2.62 0.56 0.57
C 1.88 -0.60 0.34
C 2.52 -1.96 0.10
C 4.05 -1.89 0.14
C 2.05 -2.95 1.17
C 2.11 -2.48 -1.29
C 0.48 -0.52 0.34
H -4.23 4.53 -1.56
H -5.20 3.18 -2.22
H -3.49 3.29 -2.60
H -4.60 -0.36 0.14
H -4.14 0.99 1.22
H -1.90 1.78 0.74
H 0.10 2.80 0.94
H 2.57 2.67 0.96
H 3.70 0.52 0.57
H 4.44 -1.23 -0.62
H 4.40 -1.55 1.12
H 4.46 -2.89 -0.03
H 0.97 -3.07 1.15
H 2.51 -3.93 1.00
H 2.34 -2.60 2.16
H 2.43 -1.79 -2.07
H 1.02 -2.59 -1.36
H 2.56 -3.45 -1.47
H -0.13 -1.39 0.17

### CC(=O)OCC(=O)Nc1cccc(C)c1, C11H13NO3

Rotational constants (GHz): 1.207, 0.308, 0.263

28
CC(=O)OCC(=O)Nc1cccc(C)c1
C -0.26 0.56 -4.65
C -0.76 1.03 -3.32
O -0.31 1.97 -2.69
O -1.79 0.29 -2.90
C -2.44 0.70 -1.68
C -1.80 0.09 -0.44
O -2.40 -0.73 0.23
N -0.55 0.57 -0.18
C 0.33 0.20 0.86
C 1.55 0.87 0.90
C 2.47 0.55 1.89
C 2.18 -0.42 2.84
C 0.95 -1.08 2.80
C 0.61 -2.11 3.84
C 0.03 -0.77 1.81
H -0.04 -0.50 -4.60
H 0.63 1.12 -4.92
H -1.03 0.71 -5.39
H -3.45 0.31 -1.75
H -2.45 1.79 -1.63
H -0.22 1.28 -0.82
H 1.78 1.62 0.16
H 3.42 1.06 1.91
H 2.90 -0.67 3.60
H 1.51 -2.55 4.28
H 0.01 -2.92 3.41
H 0.03 -1.67 4.65
H -0.92 -1.28 1.77

### CC(=O)OCC(=O)Nc1cccc(C2CC2)c1, C13H15NO3

Rotational constants (GHz): 1.086, 0.206, 0.186

32
CC(=O)OCC(=O)Nc1cccc(C2CC2)c1
C -3.26 -4.28 -0.51
C -2.76 -3.28 0.49
O -1.83 -3.45 1.24
O -3.49 -2.16 0.45
C -3.18 -1.15 1.43
C -2.10 -0.19 0.97
O -2.37 0.98 0.73
N -0.87 -0.75 0.88
C 0.34 -0.16 0.46
C 1.48 -0.97 0.50
C 2.70 -0.44 0.10
C 2.80 0.87 -0.34
C 1.66 1.68 -0.38
C 1.72 3.09 -0.83
C 2.69 3.52 -1.90
C 2.90 3.96 -0.49
C 0.43 1.16 0.02
H -2.57 -5.11 -0.57
H -4.24 -4.63 -0.20
H -3.37 -3.81 -1.48
H -4.10 -0.58 1.55
H -2.90 -1.64 2.37
H -0.82 -1.72 1.15
H 1.40 -1.99 0.84
H 3.58 -1.07 0.13
H 3.76 1.26 -0.64
H 0.76 3.59 -0.84
H 3.34 2.76 -2.30
H 2.35 4.26 -2.62
H 3.70 3.49 0.07
H 2.71 4.99 -0.24
H -0.45 1.77 -0.01

### CC(=O)OCC(=O)Nc1cccc(C=O)c1, C11H11NO4

Rotational constants (GHz): 0.815, 0.298, 0.230

27
CC(=O)OCC(=O)Nc1cccc(C=O)c1
C -2.04 -3.70 1.12
C -0.78 -3.09 0.59
O 0.10 -2.61 1.26
O -0.75 -3.13 -0.75
C 0.45 -2.68 -1.39
C 0.44 -1.18 -1.67
O 0.40 -0.77 -2.81
N 0.50 -0.41 -0.55
C 0.48 0.99 -0.46
C 0.37 1.83 -1.57
C 0.35 3.21 -1.39
C 0.44 3.76 -0.12
C 0.54 2.92 0.99
C 0.63 3.50 2.34
O 0.71 2.86 3.36
C 0.56 1.54 0.82
H -2.90 -3.25 0.64
H -2.04 -4.76 0.89
H -2.08 -3.56 2.20
H 0.48 -3.19 -2.35
H 1.31 -2.96 -0.78
H 0.56 -0.92 0.32
H 0.31 1.40 -2.55
H 0.27 3.85 -2.25
H 0.42 4.83 0.02
H 0.62 4.61 2.37
H 0.65 0.91 1.70

### CC(=O)OCC(=O)Nc1cccc(CN)c1, C11H14N2O3

Rotational constants (GHz): 0.858, 0.244, 0.192

30
CC(=O)OCC(=O)Nc1cccc(CN)c1
C -3.96 1.52 -2.16
C -3.52 2.37 -1.01
O -4.07 3.36 -0.60
O -2.39 1.87 -0.45
C -1.89 2.63 0.66
C -0.61 2.01 1.19
O -0.05 2.55 2.13
N -0.19 0.90 0.54
C 0.96 0.12 0.79
C 1.90 0.43 1.77
C 3.00 -0.40 1.93
C 3.17 -1.52 1.13
C 2.24 -1.83 0.14
C 2.43 -3.03 -0.76
N 1.16 -3.64 -1.12
C 1.13 -1.00 -0.02
H -4.15 0.50 -1.81
H -3.17 1.47 -2.90
H -4.86 1.94 -2.60
H -2.62 2.65 1.47
H -1.69 3.65 0.36
H -0.78 0.60 -0.22
H 1.76 1.30 2.39
H 3.73 -0.17 2.69
H 4.03 -2.17 1.27
H 3.13 -3.71 -0.27
H 2.91 -2.70 -1.68
H 0.73 -4.06 -0.31
H 1.31 -4.38 -1.79
H 0.40 -1.25 -0.78